Geometry and vibrations of C[C@H]1CC[C@@H](N(C)C(=O)[C@@H](Nc2snnc2Br)c2nnco2)S1, C12H15BrN6O2S2, computed (gas phase, Å, at the energy minimum)

Vibrational wavenumbers, cm⁻¹: 23, 27, 33, 38, 43, 44, 55, 70, 101, 119, 132, 159, 169, 182, 192, 221, 234, 246, 284, 290, 302, 320, 327, 358, 364, 378, 386, 400, 422, 500, 536, 544, 563, 578, 646, 652, 661, 665, 681, 700, 724, 750, 795, 809, 845, 860, 872, 914, 934, 964, 974, 987, 998, 1002, 1013, 1037, 1056, 1098, 1121, 1128, 1132, 1152, 1175, 1191, 1218, 1230, 1258, 1263, 1275, 1286, 1289, 1305, 1318, 1339, 1346, 1352, 1368, 1384, 1401, 1415, 1444, 1462, 1472, 1486, 1494, 1499, 1502, 1507, 1525, 1557, 1579, 1620, 1720, 3031, 3038, 3046, 3048, 3058, 3081, 3095, 3107, 3112, 3126, 3126, 3166, 3179, 3304, 3573
Zero-point energy: 177.5 kcal/mol
Entropy at 298.15 K (vibrations below 60 cm^-1 counted as 60): 672.5 J/(mol K)
Rotational constants (GHz): 0.209, 0.165, 0.142

38
C12H15BrN6O2S2
C 2.78 2.98 0.53
C 1.79 2.44 -0.50
C 2.32 1.23 -1.28
C 2.07 0.00 -0.42
C 0.60 0.07 -0.02
N 0.26 -0.76 1.12
C 1.07 -0.64 2.33
C -0.77 -1.64 1.16
O -0.94 -2.42 2.08
C -1.82 -1.68 0.01
N -2.35 -0.41 -0.42
C -2.89 0.48 0.46
S -3.13 0.25 2.13
N -3.82 1.80 2.32
N -3.87 2.43 1.20
C -3.37 1.74 0.16
Br -3.33 2.46 -1.56
C -1.28 -2.39 -1.19
N -1.01 -1.89 -2.34
N -0.51 -2.95 -3.11
C -0.53 -3.97 -2.34
O -1.01 -3.70 -1.10
S 0.25 1.85 0.29
H 3.66 3.38 0.02
H 3.10 2.19 1.21
H 2.33 3.77 1.12
H 1.50 3.24 -1.18
H 1.78 1.14 -2.22
H 3.38 1.36 -1.51
H 2.70 0.02 0.46
H 2.27 -0.93 -0.96
H -0.00 -0.24 -0.86
H 1.90 -1.34 2.31
H 0.44 -0.87 3.18
H 1.43 0.38 2.39
H -2.60 -2.30 0.44
H -2.18 -0.10 -1.36
H -0.22 -4.98 -2.56